## Calculated geometry and vibrations (isolated molecules, Å, at the energy minimum)

### Cc1cnnn1[C@@H](O[C@@H]1CCc2ccn(C(C)(C)C)c21)S(N)(=O)=O, C15H23N5O3S

Frequencies (harmonic, cm-1): 14, 43, 54, 60, 71, 74, 81, 108, 130, 139, 178, 187, 206, 213, 218, 242, 248, 264, 268, 273, 289, 319, 326, 332, 341, 363, 380, 383, 434, 437, 454, 489, 494, 516, 535, 573, 591, 632, 647, 660, 664, 687, 709, 727, 738, 748, 780, 810, 830, 841, 844, 860, 869, 914, 941, 942, 954, 956, 974, 986, 1016, 1018, 1040, 1054, 1057, 1064, 1072, 1076, 1104, 1121, 1132, 1157, 1166, 1186, 1198, 1204, 1234, 1253, 1258, 1272, 1273, 1279, 1292, 1297, 1302, 1337, 1345, 1364, 1386, 1398, 1408, 1413, 1418, 1426, 1438, 1440, 1460, 1477, 1482, 1487, 1489, 1496, 1496, 1511, 1512, 1515, 1519, 1523, 1530, 1584, 1606, 1610, 3038, 3039, 3041, 3047, 3048, 3058, 3065, 3089, 3108, 3118, 3118, 3125, 3126, 3127, 3131, 3133, 3142, 3147, 3243, 3265, 3275, 3496, 3608
Zero-point energy: 10.565 eV
Entropy at 298.15 K (vibrations below 60 cm^-1 counted as 60): 662.0 J/(mol K)
Rotational constants (GHz): 0.342, 0.219, 0.173

47
Cc1cnnn1[C@@H](O[C@@H]1CCc2ccn(C(C)(C)C)c21)S(N)(=O)=O C15H23N5O3S
H -1.5253 3.2868 -2.5772
H -1.3307 2.6760 2.4022
C 0.2899 1.8344 1.0879
H 1.7824 -2.1393 4.5339
H 2.0560 2.6096 2.0776
C 1.4923 0.7571 -0.6615
H -0.9310 -0.2730 2.5383
N 2.5924 -2.0046 1.4637
H -3.4916 0.4120 -1.1493
C -2.2749 2.4976 -2.5301
H -0.3077 -0.8819 0.3525
H -1.3395 -1.9959 2.4695
H -0.8514 -1.2622 3.9997
C -0.5717 0.7429 -2.9540
C 1.6650 1.6820 1.6609
H -3.0978 2.8404 -1.9052
C 1.7736 -2.0041 3.4676
H -2.8601 2.2288 0.2439
C 0.7426 -1.6012 2.6574
H 1.8297 1.0286 -1.6563
N 1.6630 -3.6115 -1.0607
C -1.6561 1.2075 -1.9946
C -2.7181 0.1196 -1.8584
H -2.6629 2.3244 -3.5333
H 2.0875 -3.0698 -1.8025
N 1.3024 -1.5942 1.4211
H 0.1829 1.5157 -3.0965
C -0.6778 -1.2603 2.9268
N -1.0780 1.4826 -0.6584
H -3.1910 -0.0513 -2.8253
C 2.4824 1.2393 0.4214
H -2.2702 -0.8181 -1.5325
H -0.0999 -0.1770 -2.6160
H 3.0160 2.0991 0.0169
H 2.2918 -3.7201 -0.2718
C -1.0062 2.2519 1.4674
C 0.6518 -1.3667 0.1502
O 1.4278 -0.7006 -0.7645
O -0.4980 -2.6742 -1.7896
O -0.2955 -3.7667 0.4400
C 0.2209 1.3801 -0.2074
C -1.8120 2.0219 0.3713
N 2.8786 -2.2395 2.7086
S 0.2444 -2.9682 -0.6087
H -1.0352 0.5452 -3.9194
H 3.2117 0.4619 0.6383
H 1.6976 0.9348 2.4560

### FC(F)(F)Oc1ccc(S)cc1, C7H5F3OS

Frequencies (harmonic, cm-1): 15, 69, 75, 124, 132, 236, 302, 316, 363, 412, 443, 462, 508, 555, 625, 634, 691, 708, 726, 819, 826, 836, 933, 948, 950, 972, 1036, 1131, 1137, 1207, 1210, 1254, 1256, 1293, 1326, 1348, 1449, 1536, 1632, 1652, 2720, 3190, 3192, 3215, 3239
Zero-point energy: 2.957 eV
Entropy at 298.15 K (vibrations below 60 cm^-1 counted as 60): 435.6 J/(mol K)
Rotational constants (GHz): 2.716, 0.354, 0.331

17
FC(F)(F)Oc1ccc(S)cc1 C7H5F3OS
F -2.3978 3.1414 1.2404
H 2.3548 -2.6140 -2.1714
C 0.7879 -0.6571 -1.2310
C -0.4067 0.3863 0.5601
H -0.3350 -0.5970 2.4520
F -2.4467 1.9975 -0.5804
H 1.0892 -2.4459 1.6270
C -0.0127 -0.6274 1.4219
C -0.0125 0.3839 -0.7684
C -1.6739 2.3902 0.4334
H 1.0931 -0.6575 -2.2680
O -1.2034 1.3599 1.1566
F -0.7015 3.1448 -0.0816
C 0.7841 -1.6581 0.9523
C 1.1920 -1.6820 -0.3823
S 2.1987 -3.0294 -0.9112
H -0.3096 1.1643 -1.4494